Computed geometry (gas phase, Å, at the energy minimum):

**CC(C)[C@@H]1N[C@@H]1Cl, C5H10ClN**

17
CC(C)[C@@H]1N[C@@H]1Cl C5H10ClN
Cl 0.52 2.91 0.24
C 0.32 -1.68 0.74
H -2.14 -0.69 -0.11
N 1.74 0.72 -0.85
H 0.02 -2.06 1.72
H -0.12 -2.32 -0.02
C 0.68 1.69 -1.01
H 0.51 2.13 -1.99
H 1.41 -1.75 0.67
C -1.64 -0.10 0.67
H -0.06 -0.25 -1.63
C -0.13 -0.24 0.56
H 2.17 0.51 -1.74
H -1.99 -0.47 1.63
C 0.34 0.28 -0.77
H -1.95 0.94 0.56
H 0.34 0.38 1.33

Rotational constants (GHz): 3.431, 1.447, 1.178

**CC(C)[C@@H]1N[C@H]1Cl, C5H10ClN**

17
CC(C)[C@@H]1N[C@H]1Cl C5H10ClN
Cl 0.32 -3.09 1.63
C 0.08 -0.49 0.68
H 0.63 2.16 0.66
C 0.91 -1.70 0.74
H -0.11 2.55 -0.90
H -1.99 0.04 -1.05
C -1.00 -0.01 -1.50
H -1.12 1.98 0.42
H 1.54 -1.99 -0.09
C 0.07 0.43 -0.51
C -0.14 1.87 -0.06
N 1.33 -0.52 1.47
H -0.84 -1.04 -1.83
H -0.85 -0.54 1.24
H 1.13 -0.65 2.46
H 1.05 0.35 -0.98
H -1.00 0.64 -2.38

Rotational constants (GHz): 4.582, 1.116, 0.966

**CC(C)[C@@H]1N[C@@H]1F, C5H10FN**

17
CC(C)[C@@H]1N[C@@H]1F C5H10FN
H -0.27 0.91 1.07
H -0.27 1.16 -1.98
H -0.34 2.52 -0.85
C -0.59 1.46 -0.98
H -0.00 -1.27 -1.06
H -0.14 -2.81 0.93
C -0.38 -1.76 1.03
H -2.07 -1.94 -0.09
H 1.89 1.80 0.18
C 0.09 0.61 0.08
C 1.61 0.76 0.04
H 2.09 0.17 0.81
F -0.09 -1.32 2.29
C -0.28 -0.84 -0.10
H -1.67 1.35 -0.92
H 2.00 0.44 -0.93
N -1.59 -1.24 0.47

Rotational constants (GHz): 4.158, 1.935, 1.533

**CC(C)[C@@H]1N[C@H]1F, C5H10FN**

17
CC(C)[C@@H]1N[C@H]1F C5H10FN
C -0.22 0.16 0.59
H -1.27 0.49 0.56
H 0.92 -1.45 1.46
C 0.20 -0.11 -0.82
C -0.74 -0.51 -1.87
H -1.80 -0.69 -1.71
H 0.42 0.97 -2.58
H 1.66 1.00 1.23
F -0.26 -1.32 -2.87
C -0.11 -1.10 1.43
N -0.28 0.85 -1.86
H 0.29 1.55 2.18
C 0.62 1.30 1.17
H 0.54 2.19 0.55
H -0.43 -0.92 2.46
H 1.20 -0.50 -0.96
H -0.72 -1.91 1.02

Rotational constants (GHz): 4.984, 1.602, 1.321

**CC(C)[C@@H]1N[C@H]1Oc1ccccc1, C11H15NO**

28
CC(C)[C@@H]1N[C@H]1Oc1ccccc1 C11H15NO
H 1.98 1.22 4.32
H 3.51 1.22 1.57
H -3.79 -2.13 -1.54
H -1.13 1.35 0.65
C 1.46 1.52 3.41
H 1.87 2.48 3.08
H 1.22 -0.47 2.68
N -0.64 0.62 1.17
C -1.85 -0.82 -3.98
H -1.81 -0.72 -5.06
H -2.02 -1.14 -0.13
C 1.62 0.47 2.32
C -2.97 -1.61 -2.01
C 3.09 0.28 1.94
H 3.20 -0.47 1.16
H 3.67 -0.03 2.81
C -0.85 -0.27 -3.20
H -3.70 -1.92 -4.00
C 0.82 0.86 1.10
C -2.92 -1.50 -3.39
C 0.19 -0.13 0.24
H 0.40 1.67 3.64
C -1.97 -1.07 -1.21
H 1.14 1.77 0.60
H -0.01 0.26 -3.64
H 0.27 -1.20 0.44
C -0.91 -0.40 -1.82
O 0.13 0.18 -1.12

Rotational constants (GHz): 2.619, 0.331, 0.311

**CC(C)[C@@H]1N[C@H]1[Si](C)(C)C, C8H19NSi**

29
CC(C)[C@@H]1N[C@H]1[Si](C)(C)C C8H19NSi
H 1.28 -0.12 2.45
H 1.66 2.11 -0.02
H -1.21 0.56 0.66
C 0.21 -0.77 -0.38
H 2.39 2.33 -1.61
H 1.75 0.33 -3.90
N -1.17 -1.36 -0.37
C 1.42 -0.39 -3.14
H 2.91 1.00 -0.57
H -1.22 2.00 -1.28
H -0.45 2.28 -2.84
H 2.28 -1.01 -2.88
H 0.41 -0.61 3.91
C 0.30 -0.18 2.91
Si 0.74 0.48 -1.64
H -0.09 0.83 3.03
H -0.25 -2.03 1.95
H 0.94 -1.52 -0.09
C -0.78 -0.44 0.69
C -0.75 1.50 -2.14
C -0.66 -1.02 2.07
H -1.51 0.90 -2.64
H -1.97 -1.59 3.70
H -2.47 -0.13 2.85
H -1.74 -0.87 -1.05
H 0.67 -1.03 -3.60
H -2.71 -1.71 2.10
C -2.03 -1.12 2.72
C 2.04 1.58 -0.89

Rotational constants (GHz): 1.898, 0.595, 0.543